Conformers, calculated (isolated molecules, atoms numbered as in the SMILES, hydrogens last, ±0.4 kJ/mol):

FC(F)[C@H](Oc1cccs1)[C@]12NCCC[C@@H]1CSCS2

conformer: shape | energy above the lowest (kJ/mol)
1: F1-C2-C4-O5 -133°; C2-C4-O5-C6 90°; C4-O5-C6-C7 -17°; C2-C4-C11-N12 -49°; C4 on C11 axial; S20 on C11 equatorial; C17 on C16 equatorial; C4 on C11 axial; N12 on C11 equatorial; C15 on C16 equatorial | 0.0
2: F1-C2-C4-O5 -28°; C2-C4-O5-C6 91°; C4-O5-C6-C7 -158°; C2-C4-C11-N12 -47°; C4 on C11 axial; S20 on C11 equatorial; C17 on C16 equatorial; C4 on C11 axial; N12 on C11 equatorial; C15 on C16 equatorial | 4.5
3: F1-C2-C4-O5 -177°; C2-C4-O5-C6 102°; C4-O5-C6-C7 -15°; C2-C4-C11-N12 -64°; C4 on C11 axial; S20 on C11 equatorial; C17 on C16 equatorial; C4 on C11 axial; N12 on C11 equatorial; C15 on C16 equatorial | 5.7
4: F1-C2-C4-O5 -82°; C2-C4-O5-C6 108°; C4-O5-C6-C7 162°; C2-C4-C11-N12 -61° | 23.9
5: F1-C2-C4-O5 72°; C2-C4-O5-C6 101°; C4-O5-C6-C7 -22°; C2-C4-C11-N12 77°; C4 on C11 axial; S20 on C11 equatorial; C17 on C16 equatorial; C4 on C11 axial; N12 on C11 equatorial; C15 on C16 equatorial | 26.0

FC(F)[C@H](Oc1cccs1)[C@@]12NCCC[C@H]1CSCS2

1: F1-C2-C4-O5 30°; C2-C4-O5-C6 74°; C4-O5-C6-C7 -117°; C2-C4-C11-N12 39°; C4 on C11 axial; S20 on C11 equatorial; C17 on C16 equatorial; C4 on C11 axial; N12 on C11 equatorial; C15 on C16 equatorial | 0.0
2: F1-C2-C4-O5 -179°; C2-C4-O5-C6 106°; C4-O5-C6-C7 -18°; C2-C4-C11-N12 37° | 7.9
3: F1-C2-C4-O5 -55°; C2-C4-O5-C6 92°; C4-O5-C6-C7 -159°; C2-C4-C11-N12 33°; C4 on C11 axial; S20 on C11 equatorial; C17 on C16 equatorial; C4 on C11 axial; N12 on C11 equatorial; C15 on C16 equatorial | 10.5
4: F1-C2-C4-O5 -178°; C2-C4-O5-C6 92°; C4-O5-C6-C7 -157°; C2-C4-C11-N12 35° | 12.1
5: F1-C2-C4-O5 44°; C2-C4-O5-C6 82°; C4-O5-C6-C7 -146°; C2-C4-C11-N12 52° | 19.0

FC(F)[C@H](Oc1cccs1)[C@@]12NCCC[C@@H]1CSCS2

1: F1-C2-C4-O5 -64°; C2-C4-O5-C6 114°; C4-O5-C6-C7 -41°; C2-C4-C11-N12 167° | 0.0
2: F1-C2-C4-O5 104°; C2-C4-O5-C6 82°; C4-O5-C6-C7 -5°; C2-C4-C11-N12 62° | 5.9
3: F1-C2-C4-O5 -66°; C2-C4-O5-C6 126°; C4-O5-C6-C7 -58°; C2-C4-C11-N12 167° | 6.3
4: F1-C2-C4-O5 -73°; C2-C4-O5-C6 119°; C4-O5-C6-C7 -37°; C2-C4-C11-N12 33° | 12.6
5: F1-C2-C4-O5 52°; C2-C4-O5-C6 115°; C4-O5-C6-C7 -47°; C2-C4-C11-N12 -178° | 15.0

FC(F)[C@H](Oc1cnc2ncncc2n1)c1nnn[nH]1

1: F1-C2-C4-O5 -57°; C2-C4-O5-C6 157°; C4-O5-C6-C7 -174°; C2-C4-C16-N17 21° | 0.0
2: F1-C2-C4-O5 178°; C2-C4-O5-C6 82°; C4-O5-C6-C7 176°; C2-C4-C16-N17 -131° | 3.4
3: F1-C2-C4-O5 50°; C2-C4-O5-C6 154°; C4-O5-C6-C7 -169°; C2-C4-C16-N17 -3°; hydrogen bond N20-H···N15 2.25 Å | 5.1
4: F1-C2-C4-O5 -59°; C2-C4-O5-C6 101°; C4-O5-C6-C7 -174°; C2-C4-C16-N17 -69° | 6.4
5: F1-C2-C4-O5 60°; C2-C4-O5-C6 101°; C4-O5-C6-C7 -177°; C2-C4-C16-N17 -98° | 7.2

FC(F)[C@H](c1ncc[nH]1)c1n[nH]nc1OC(F)(F)F

1: F1-C2-C4-C5 66°; C2-C4-C5-N6 82°; C2-C4-C10-N11 89°; N13-C14-O15-C16 -7°; C14-O15-C16-F17 64°; hydrogen bond N9-H···N11 2.19 Å | 0.0
2: F1-C2-C4-C5 67°; C2-C4-C5-N6 82°; C2-C4-C10-N11 88°; N13-C14-O15-C16 8°; C14-O15-C16-F17 -63°; hydrogen bond N9-H···N11 2.21 Å | 0.0
3: F1-C2-C4-C5 66°; C2-C4-C5-N6 105°; C2-C4-C10-N11 -111°; N13-C14-O15-C16 56°; C14-O15-C16-F17 165° | 3.8
4: F1-C2-C4-C5 -177°; C2-C4-C5-N6 97°; C2-C4-C10-N11 71°; N13-C14-O15-C16 2°; C14-O15-C16-F17 179°; hydrogen bond N9-H···N11 2.30 Å | 8.6

FC(F)[C@H](c1nsc2ccncc12)[C@H]1CCC[C@H]2CCNC[C@@H]2C1

1: F1-C2-C4-C5 -65°; C2-C4-C5-N6 -47°; C2-C4-C14-C15 62°; C17 on C18 equatorial; C24 on C23 equatorial | 0.0
2: F1-C2-C4-C5 64°; C2-C4-C5-N6 -91°; C2-C4-C14-C15 -172°; C17 on C18 equatorial; C24 on C23 equatorial | 2.2
3: F1-C2-C4-C5 71°; C2-C4-C5-N6 111°; C2-C4-C14-C15 -175°; C17 on C18 equatorial; C24 on C23 equatorial | 2.6
4: F1-C2-C4-C5 179°; C2-C4-C5-N6 -48°; C2-C4-C14-C15 64° | 2.7
5: F1-C2-C4-C5 -54°; C2-C4-C5-N6 -91°; C2-C4-C14-C15 -174° | 6.6